## Conformers (computed, gas phase, atoms numbered as in the SMILES, hydrogens last, machine-learned potential, ±0.4 kJ/mol)

### C=C[C@@H](S/C=C\Oc1ccccc1)[C@@H]1CO1

| conformer | shape | relative energy (kJ/mol) |
| --- | --- | --- |
| 1 | C1-C2-C3-S4 122°; C2-C3-S4-C5 -54°; C3-S4-C5-C6 -45°; C5-C6-O7-C8 160°; C6-O7-C8-C9 -28° | 0.00 |
| 2 | C1-C2-C3-S4 -127°; C2-C3-S4-C5 58°; C3-S4-C5-C6 158°; C5-C6-O7-C8 -154°; C6-O7-C8-C9 -153° | 0.37 |
| 3 | C1-C2-C3-S4 115°; C2-C3-S4-C5 67°; C3-S4-C5-C6 -164°; C5-C6-O7-C8 153°; C6-O7-C8-C9 -25° | 2.45 |
| 4 | C1-C2-C3-S4 -125°; C2-C3-S4-C5 -172°; C3-S4-C5-C6 48°; C5-C6-O7-C8 158°; C6-O7-C8-C9 150° | 2.56 |
| 5 | C1-C2-C3-S4 117°; C2-C3-S4-C5 70°; C3-S4-C5-C6 -180°; C5-C6-O7-C8 -151°; C6-O7-C8-C9 -155° | 3.28 |

### CC(=O)N/C(O)=C/C(=O)CC(F)F

| conformer | shape | relative energy (kJ/mol) |
| --- | --- | --- |
| 1 | C1-C2-N4-C5 -180°; C2-N4-C5-O6 179°; N4-C5-O6-H18 180°; C5-C7-C8-O9 0°; C7-C8-C10-C11 -134°; hydrogen bond O6-H···O9 1.54 Å | 0.00 |
| 2 | C1-C2-N4-C5 178°; C2-N4-C5-O6 179°; N4-C5-O6-H18 180°; C5-C7-C8-O9 0°; C7-C8-C10-C11 -133°; hydrogen bond O6-H···O9 1.55 Å | 0.14 |
| 3 | C1-C2-N4-C5 0°; C2-N4-C5-O6 -1°; N4-C5-O6-H18 -180°; C5-C7-C8-O9 0°; C7-C8-C10-C11 129°; hydrogen bond O6-H···O9 1.48 Å | 6.75 |
| 4 | C1-C2-N4-C5 178°; C2-N4-C5-O6 -179°; N4-C5-O6-H18 -180°; C5-C7-C8-O9 0°; C7-C8-C10-C11 73°; hydrogen bond O6-H···O9 1.55 Å | 9.57 |